# Bonds broken and formed (calculated, gas phase, 298.15 K, bond dissociation enthalpies in kJ/mol, machine-learned potential, ±2 kJ/mol)

C#CCCCCCCN + chlorine, ClCl → NCl + C#CCCCCCCCl: ΔH -13.6 kJ/mol
  broken: N-C in C#CCCCCCCN 357.1, Cl-Cl in chlorine, ClCl 242.0
  formed: N-Cl in NCl 256.4, C-Cl in C#CCCCCCCCl 356.3